# Reaction enthalpies from bond strengths, calculated (gas phase, 298.15 K, bond dissociation enthalpies in kcal/mol, from a machine-learned potential, ±0.6 kcal/mol)

CC(=O)c1cccc(C(C)(C)C)c1S(C)(=O)=O + ClCl → CC(=O)c1ccc(Cl)c(C(C)(C)C)c1S(C)(=O)=O + Cl
Broken: C-H in CC(=O)c1cccc(C(C)(C)C)c1S(C)(=O)=O 108.9, Cl-Cl in ClCl 57.8
Formed: C-Cl in CC(=O)c1ccc(Cl)c(C(C)(C)C)c1S(C)(=O)=O 83.2, H-Cl in Cl 103.0
ΔH = 166.7 - 186.2 = -19.5 kcal/mol

CC(=O)c1cccc(C(C)C)c1O + O → CO + CC(C)c1cccc(C=O)c1O
Broken: C-C in CC(=O)c1cccc(C(C)C)c1O 87.5, O-H in O 118.6
Formed: C-O in CO 91.8, C-H in CC(C)c1cccc(C=O)c1O 92.7
ΔH = 206.1 - 184.5 = 21.6 kcal/mol

CC(=O)c1cccc(C)c1C + ClCl → CC(=O)Cl + Cc1cccc(Cl)c1C
Broken: C-C in CC(=O)c1cccc(C)c1C 94.0, Cl-Cl in ClCl 57.8
Formed: C-Cl in CC(=O)Cl 84.2, C-Cl in Cc1cccc(Cl)c1C 96.3
ΔH = 151.8 - 180.5 = -28.7 kcal/mol

CC(=O)c1cccc(Cl)c1C(C)C + ClCl → CC(C)c1c(Cl)cccc1Cl + CC(=O)Cl
Broken: C-C in CC(=O)c1cccc(Cl)c1C(C)C 90.7, Cl-Cl in ClCl 57.8
Formed: C-Cl in CC(C)c1c(Cl)cccc1Cl 92.7, C-Cl in CC(=O)Cl 84.2
ΔH = 148.5 - 176.9 = -28.4 kcal/mol